**Proton affinities, calculated (gas phase, 298.15 K, machine-learned potential, ±0.5 kcal/mol)**

NNc1ccc2cnccc2c1

ion formed: atom | proton affinity (kcal/mol)
NNc1ccc2c[nH+]ccc2c1: N | 238.6
N[NH2+]c1ccc2cnccc2c1: N | 207.8
[NH3+]Nc1ccc2cnccc2c1: N | 204.5

CC(C)(C)c1ccc2ccc(C#N)nc2c1

CC(C)(C)c1ccc2ccc(C#N)[nH+]c2c1: N | 219.2
CC(C)(C)c1ccc2ccc(C#[NH+])nc2c1: N | 197.0

NCN1CCC(F)CC1=O

[NH3+]CN1CCC(F)CC1=O: N | 222.5
NCN1CCC(F)CC1=[OH+]: O | 220.6

CCC(=O)C=CCC=O

CCC(=[OH+])C=CCC=O: O | 204.1

C#Cc1cc(OC)cc(C(C)(C)NO)c1

C#Cc1cc(OC)cc(C(C)(C)[NH2+]O)c1: N | 220.0
C#Cc1cc(OC)cc(C(C)(C)N[OH2+])c1: O | 194.3
C#Cc1cc([OH+]C)cc(C(C)(C)NO)c1: O | 189.0

CC(C)(C)c1ncccc1C(=O)c1ccccc1

CC(C)(C)c1[nH+]cccc1C(=O)c1ccccc1: N | 230.3
CC(C)(C)c1ncccc1C(=[OH+])c1ccccc1: O | 209.7

C=Cc1ccnc(Br)n1

C=Cc1cc[nH+]c(Br)n1: N | 215.2
C=Cc1ccnc(Br)[nH+]1: N | 212.7

CSCC(=O)C=C(O)N(C)C

CSCC(=[OH+])C=C(O)N(C)C: O | 222.3
CSCC(=O)C=C(O)[NH+](C)C: N | 211.4

C#CCC1NC1N

C#CCC1[NH2+]C1N: N | 227.1
C#CCC1NC1[NH3+]: N | 217.5

OCc1cccnn1

OCc1cccn[nH+]1: N | 224.5
OCc1ccc[nH+]n1: N | 220.9